Conformers (calculated, isolated molecules, atoms numbered as in the SMILES, hydrogens last, ±0.4 kJ/mol)

**CC(=O)[C@@H]1CCS[C@@H](C#C[C@@H]2CCN(C(C)C)C2)C1**

| conformer | shape | relative energy (kJ/mol) |
| --- | --- | --- |
| 1 | C1-C2-C4-C5 -168°; C13-N14-C15-C16 -179°; C2 on C4 equatorial; C9 on C8 axial | 0.00 |
| 2 | C1-C2-C4-C5 83°; C13-N14-C15-C16 64°; C2 on C4 equatorial; C9 on C8 axial | 10.41 |
| 3 | C1-C2-C4-C5 83°; C13-N14-C15-C16 -66°; C2 on C4 equatorial; C9 on C8 axial | 11.28 |
| 4 | C1-C2-C4-C5 43°; C13-N14-C15-C16 -66°; C2 on C4 equatorial; C9 on C8 axial | 11.48 |
| 5 | C1-C2-C4-C5 -79°; C13-N14-C15-C16 63°; C2 on C4 axial; C9 on C8 equatorial | 14.79 |

**CC(=O)[C@@H]1CCS[C@H](C#C[C@@H]2CCN(C(C)C)C2)C1**

| conformer | shape | relative energy (kJ/mol) |
| --- | --- | --- |
| 1 | C1-C2-C4-C5 -176°; C13-N14-C15-C16 -178°; C2 on C4 equatorial; C9 on C8 equatorial | 0.00 |
| 2 | C1-C2-C4-C5 -177°; C13-N14-C15-C16 180°; C2 on C4 equatorial; C9 on C8 equatorial | 3.11 |
| 3 | C1-C2-C4-C5 -56°; C13-N14-C15-C16 178°; C2 on C4 equatorial; C9 on C8 equatorial | 4.49 |
| 4 | C1-C2-C4-C5 -177°; C13-N14-C15-C16 -70°; C2 on C4 equatorial; C9 on C8 equatorial | 6.12 |
| 5 | C1-C2-C4-C5 -57°; C13-N14-C15-C16 70°; C2 on C4 equatorial; C9 on C8 equatorial | 7.41 |

**N[C@@](O)([SiH3])CCl**

| conformer | shape | relative energy (kJ/mol) |
| --- | --- | --- |
| 1 | H7-N1-C2-O3 -50°; N1-C2-O3-H9 -70°; N1-C2-C5-Cl6 65° | 0.00 |
| 2 | H7-N1-C2-O3 -64°; N1-C2-O3-H9 -172°; N1-C2-C5-Cl6 179° | 5.06 |
| 3 | H7-N1-C2-O3 163°; N1-C2-O3-H9 -34°; N1-C2-C5-Cl6 -66° | 9.81 |
| 4 | H7-N1-C2-O3 -63°; N1-C2-O3-H9 52°; N1-C2-C5-Cl6 56° | 12.28 |
| 5 | H7-N1-C2-O3 -66°; N1-C2-O3-H9 -43°; N1-C2-C5-Cl6 -176° | 18.20 |

14
N[C@@](O)([SiH3])CCl conformer 1, 0.00 kJ/mol
N -1.114 -1.032 -0.142
C 0.042 -0.168 -0.184
O 0.932 -0.421 -1.271
Si -0.578 1.615 -0.446
C 0.782 -0.266 1.136
Cl 1.459 -1.919 1.363
H -1.569 -1.050 -1.044
H -0.847 -1.982 0.094
H 1.367 -1.265 -1.101
H 0.566 2.516 -0.669
H -1.468 1.606 -1.621
H -1.322 2.042 0.753
H 0.118 -0.084 1.975
H 1.632 0.408 1.158

14
N[C@@](O)([SiH3])CCl conformer 2, 5.06 kJ/mol
N -1.394 -0.729 0.448
C -0.294 0.129 0.106
O -0.500 1.423 0.695
Si 1.307 -0.649 0.799
C -0.303 0.244 -1.410
Cl 1.016 1.309 -1.977
H -1.431 -0.882 1.447
H -2.270 -0.293 0.178
H 0.173 2.020 0.350
H 2.360 0.376 0.904
H 0.975 -1.160 2.144
H 1.759 -1.757 -0.063
H -1.237 0.694 -1.745
H -0.161 -0.725 -1.875

14
N[C@@](O)([SiH3])CCl conformer 3, 9.81 kJ/mol
N -0.670 0.487 -1.317
C -0.243 -0.221 -0.120
O -0.688 -1.570 -0.224
Si 1.653 -0.360 0.066
C -0.962 0.383 1.079
Cl -0.462 2.070 1.391
H -0.623 1.489 -1.178
H -0.086 0.254 -2.110
H -1.529 -1.529 -0.696
H 2.006 -1.142 1.266
H 2.121 -1.043 -1.155
H 2.263 0.980 0.138
H -0.747 -0.193 1.972
H -2.033 0.396 0.889

14
N[C@@](O)([SiH3])CCl conformer 4, 12.28 kJ/mol
N -1.420 0.456 0.297
C -0.129 0.093 -0.213
O 0.272 0.800 -1.402
Si 1.181 0.408 1.137
C -0.121 -1.372 -0.598
Cl -1.404 -1.767 -1.783
H -1.460 1.423 0.588
H -2.140 0.289 -0.396
H 0.169 1.741 -1.237
H 0.904 -0.365 2.361
H 1.116 1.856 1.431
H 2.513 0.064 0.611
H 0.822 -1.632 -1.067
H -0.303 -1.994 0.273

**CNC(=O)OCOC(C)=O**

| conformer | shape | relative energy (kJ/mol) |
| --- | --- | --- |
| 1 | C1-N2-C3-O4 -8°; N2-C3-O5-C6 173°; C3-O5-C6-O7 -85°; O5-C6-O7-C8 -81°; C6-O7-C8-C9 178° | 0.00 |
| 2 | C1-N2-C3-O4 6°; N2-C3-O5-C6 177°; C3-O5-C6-O7 -86°; O5-C6-O7-C8 -81°; C6-O7-C8-C9 179° | 0.20 |
| 3 | C1-N2-C3-O4 5°; N2-C3-O5-C6 176°; C3-O5-C6-O7 -82°; O5-C6-O7-C8 179°; C6-O7-C8-C9 -177° | 4.23 |
| 4 | C1-N2-C3-O4 6°; N2-C3-O5-C6 -174°; C3-O5-C6-O7 83°; O5-C6-O7-C8 -179°; C6-O7-C8-C9 177° | 4.28 |
| 5 | C1-N2-C3-O4 -175°; N2-C3-O5-C6 -177°; C3-O5-C6-O7 85°; O5-C6-O7-C8 80°; C6-O7-C8-C9 -179° | 5.95 |

19
CNC(=O)OCOC(C)=O conformer 1, 0.00 kJ/mol
C 1.844 3.064 0.518
N 0.895 2.019 0.833
C 1.166 0.731 0.542
O 2.104 0.330 -0.104
O 0.205 -0.072 1.093
C 0.288 -1.429 0.739
O -0.368 -1.659 -0.493
C -1.720 -1.776 -0.423
C -2.300 -1.960 -1.791
O -2.337 -1.739 0.607
H 1.321 4.014 0.468
H 2.641 3.131 1.259
H 2.290 2.852 -0.449
H 0.140 2.191 1.469
H -0.204 -1.976 1.534
H 1.319 -1.719 0.581
H -1.857 -2.835 -2.261
H -3.375 -2.074 -1.716
H -2.053 -1.096 -2.405

19
CNC(=O)OCOC(C)=O conformer 2, 0.20 kJ/mol
C -1.243 3.377 -0.000
N -1.213 2.037 0.539
C -0.051 1.366 0.656
O 1.049 1.810 0.434
O -0.297 0.097 1.102
C 0.838 -0.726 1.202
O 1.117 -1.341 -0.040
C 0.383 -2.448 -0.324
C 0.760 -2.994 -1.666
O -0.440 -2.908 0.419
H -1.260 3.379 -1.090
H -0.354 3.905 0.331
H -2.123 3.893 0.373
H -2.060 1.513 0.656
H 1.713 -0.135 1.440
H 0.601 -1.476 1.946
H 1.815 -3.256 -1.667
H 0.155 -3.866 -1.885
H 0.611 -2.229 -2.425

19
CNC(=O)OCOC(C)=O conformer 3, 4.23 kJ/mol
C -1.653 -3.309 0.012
N -1.058 -2.282 -0.814
C -0.108 -1.461 -0.326
O 0.407 -1.531 0.762
O 0.223 -0.531 -1.276
C 1.140 0.431 -0.852
O 0.394 1.421 -0.147
C 1.143 2.423 0.353
C 0.301 3.389 1.128
O 2.331 2.502 0.176
H -2.504 -2.934 0.581
H -1.978 -4.132 -0.618
H -0.902 -3.668 0.708
H -1.468 -2.035 -1.695
H 1.890 0.004 -0.193
H 1.582 0.864 -1.742
H -0.195 2.865 1.942
H 0.928 4.182 1.517
H -0.470 3.802 0.481

19
CNC(=O)OCOC(C)=O conformer 4, 4.28 kJ/mol
C 2.915 -0.077 2.318
N 2.250 0.570 1.209
C 1.409 -0.119 0.415
O 1.045 -1.256 0.581
O 1.014 0.672 -0.632
C 0.042 0.102 -1.454
O -1.215 0.331 -0.820
C -2.266 -0.191 -1.482
C -3.542 0.031 -0.730
O -2.157 -0.755 -2.540
H 3.770 -0.668 1.994
H 2.210 -0.735 2.818
H 3.250 0.683 3.018
H 2.534 1.481 0.902
H 0.197 -0.964 -1.577
H 0.078 0.628 -2.402
H -3.691 1.096 -0.565
H -4.369 -0.381 -1.296
H -3.476 -0.449 0.244

**O=[N+]([O-])NC1CCCC1**

| conformer | shape | relative energy (kJ/mol) |
| --- | --- | --- |
| 1 | O1-N2-N4-C5 -28°; N2-N4-C5-C6 -175° | 0.00 |
| 2 | O1-N2-N4-C5 -155°; N2-N4-C5-C6 -180° | 0.22 |
| 3 | O1-N2-N4-C5 159°; N2-N4-C5-C6 86° | 0.37 |
| 4 | O1-N2-N4-C5 158°; N2-N4-C5-C6 -160° | 1.26 |
| 5 | O1-N2-N4-C5 157°; N2-N4-C5-C6 79° | 4.03 |

19
O=[N+]([O-])NC1CCCC1 conformer 1, 0.00 kJ/mol
O 1.270 -2.529 -1.203
N 1.839 -1.468 -1.019
O 2.794 -1.037 -1.646
N 1.404 -0.692 0.036
C 0.002 -0.834 0.431
C -0.271 0.205 1.515
C -0.494 1.522 0.748
C -0.924 1.108 -0.681
C -0.974 -0.429 -0.673
H 1.745 0.247 -0.123
H -0.135 -1.855 0.772
H -1.183 -0.089 2.034
H 0.528 0.259 2.252
H 0.422 2.113 0.719
H -1.243 2.140 1.238
H -1.883 1.536 -0.962
H -0.198 1.459 -1.415
H -1.967 -0.779 -0.390
H -0.731 -0.879 -1.634

19
O=[N+]([O-])NC1CCCC1 conformer 2, 0.22 kJ/mol
O 2.136 -2.727 -1.630
N 1.239 -2.383 -0.877
O 0.908 -2.936 0.156
N 0.497 -1.289 -1.278
C -0.165 -0.526 -0.233
C -0.942 0.637 -0.838
C -1.270 1.515 0.378
C -0.182 1.195 1.437
C 0.746 0.165 0.780
H 1.064 -0.765 -1.931
H -0.846 -1.203 0.279
H -0.288 1.177 -1.529
H -1.821 0.316 -1.393
H -2.257 1.264 0.763
H -1.290 2.569 0.113
H -0.639 0.771 2.330
H 0.363 2.083 1.749
H 1.550 0.666 0.235
H 1.197 -0.528 1.487

19
O=[N+]([O-])NC1CCCC1 conformer 3, 0.37 kJ/mol
O -1.536 -1.658 2.852
N -0.693 -1.619 1.969
O 0.066 -2.517 1.652
N -0.633 -0.450 1.243
C 0.615 -0.159 0.534
C 0.624 -0.814 -0.843
C -0.332 0.047 -1.684
C -0.349 1.441 -1.011
C 0.605 1.327 0.189
H -1.026 0.283 1.816
H 1.465 -0.456 1.150
H 1.641 -0.755 -1.233
H 0.344 -1.863 -0.801
H -1.331 -0.385 -1.676
H -0.012 0.097 -2.722
H -0.037 2.233 -1.689
H -1.355 1.687 -0.676
H 1.619 1.602 -0.101
H 0.327 1.961 1.031

19
O=[N+]([O-])NC1CCCC1 conformer 4, 1.26 kJ/mol
O -1.635 3.246 1.526
N -0.800 2.588 0.926
O 0.149 3.019 0.296
N -0.931 1.219 1.014
C -0.299 0.419 -0.026
C -0.934 -0.968 -0.062
C 0.091 -1.828 -0.821
C 1.436 -1.064 -0.725
C 1.172 0.113 0.219
H -1.895 1.018 1.235
H -0.414 0.916 -0.994
H -1.044 -1.323 0.965
H -1.920 -0.969 -0.526
H 0.157 -2.824 -0.390
H -0.207 -1.950 -1.861
H 2.246 -1.696 -0.369
H 1.727 -0.694 -1.708
H 1.285 -0.190 1.261
H 1.816 0.969 0.039

**C[C@@]1(NOC#N)CS1**

| conformer | shape | relative energy (kJ/mol) |
| --- | --- | --- |
| 1 | C1-C2-N3-O4 -68°; C2-N3-O4-C5 117° | 0.00 |
| 2 | C1-C2-N3-O4 77°; C2-N3-O4-C5 -116° | 1.54 |
| 3 | C1-C2-N3-O4 -60°; C2-N3-O4-C5 -117° | 11.50 |

14
C[C@@]1(NOC#N)CS1 conformer 1, 0.00 kJ/mol
C -0.670 -1.174 -0.303
C -0.034 -0.089 0.519
N 0.369 1.054 -0.248
O 1.488 0.626 -1.108
C 1.132 0.742 -2.350
N 0.873 0.806 -3.478
C -0.572 0.257 1.851
S 1.035 -0.585 1.919
H -1.019 -1.971 0.347
H 0.046 -1.592 -1.006
H -1.509 -0.761 -0.862
H 0.849 1.706 0.368
H -1.420 -0.316 2.198
H -0.567 1.297 2.152

14
C[C@@]1(NOC#N)CS1 conformer 2, 1.54 kJ/mol
C 0.889 0.989 -0.605
C 0.015 -0.231 -0.596
N 0.239 -1.084 0.551
O -0.453 -0.414 1.691
C 0.429 -0.070 2.575
N 1.170 0.279 3.397
C -1.344 -0.192 -1.184
S -0.150 -1.218 -2.097
H 0.716 1.566 -1.510
H 0.662 1.614 0.259
H 1.936 0.700 -0.557
H -0.331 -1.920 0.444
H -1.647 0.717 -1.685
H -2.133 -0.736 -0.682

14
C[C@@]1(NOC#N)CS1 conformer 3, 11.50 kJ/mol
C 0.653 0.440 -1.411
C 0.210 0.363 0.027
N 0.009 -0.953 0.588
O -1.032 -1.609 -0.230
C -2.065 -1.849 0.517
N -3.026 -2.106 1.113
C 0.755 1.307 1.034
S -0.985 1.580 0.612
H 0.810 1.476 -1.698
H 1.588 -0.109 -1.544
H -0.101 0.008 -2.064
H 0.812 -1.531 0.346
H 1.450 2.055 0.680
H 0.923 0.927 2.032